# Bonds broken and formed (calculated, gas phase, 298.15 K, bond dissociation enthalpies in kcal/mol, machine-learned potential, ±0.5 kcal/mol)

CSCNS(=O)(=O)CO + hydrogen sulfide (S) -> methanethiol (CS) + O=S(=O)(CO)NCS
Broken: C-S in CSCNS(=O)(=O)CO 75.9, S-H in hydrogen sulfide (S) 90.9
Formed: C-S in methanethiol (CS) 74.4, S-H in O=S(=O)(CO)NCS 88.4
ΔH = 166.8 - 162.8 = 4.0 kcal/mol

CSCNS(=O)(=O)CS + chlorine (ClCl) -> CSC(Cl)NS(=O)(=O)CS + hydrogen chloride (Cl)
Broken: C-H in CSCNS(=O)(=O)CS 94.1, Cl-Cl in chlorine (ClCl) 57.8
Formed: C-Cl in CSC(Cl)NS(=O)(=O)CS 76.7, H-Cl in hydrogen chloride (Cl) 103.0
ΔH = 151.9 - 179.7 = -27.8 kcal/mol

CSCS(=O)(=O)NCC(C)(C)C + hydrogen sulfide (S) -> methanethiol (CS) + CC(C)(C)CNS(=O)(=O)CS
Broken: C-S in CSCS(=O)(=O)NCC(C)(C)C 76.3, S-H in hydrogen sulfide (S) 90.9
Formed: C-S in methanethiol (CS) 74.4, S-H in CC(C)(C)CNS(=O)(=O)CS 88.9
ΔH = 167.2 - 163.3 = 3.9 kcal/mol

CSCS(=O)(=O)NCC=O + methane (C) -> acetaldehyde (CC=O) + CNS(=O)(=O)CSC
Broken: C-C in CSCS(=O)(=O)NCC=O 76.7, C-H in methane (C) 104.7
Formed: C-C in acetaldehyde (CC=O) 84.4, C-H in CNS(=O)(=O)CSC 95.5
ΔH = 181.4 - 179.9 = 1.5 kcal/mol